Reaction thermochemistry (computed, gas phase, 298.15 K, from a machine-learned potential, ±0.02 eV)

reaction: heat of reaction (eV), ΔG (eV)
CC=CC(=O)CS + O -> CC(O)CC(=O)CS: -0.440, 0.090
CC=CC(=O)CS + C -> CC=CC + O=CCS: 0.469, 0.398
CC=CC(=O)CS + Br -> CCC(Br)C(=O)CS: -0.603, -0.118
CC=CC(=O)CS + C -> CC=CC=O + CCS: 0.300, 0.225